Calculated positions (Å), a molecule relaxed and distorted. Atoms in the order of the SMILES, hydrogens last

C[Si](C)(C)/C=N/Cc1ccc(C#N)cc1

Relaxed:
C1: at (-0.310, -2.524, 1.891)
Si2: at (-1.815, -2.070, 0.899)
C3: at (-2.004, -3.167, -0.599)
C4: at (-3.364, -2.142, 1.938)
C5: at (-1.604, -0.297, 0.289)
N6: at (-0.595, 0.394, 0.660)
C7: at (-0.482, 1.752, 0.152)
C8: at (0.869, 1.989, -0.473)
C9: at (2.016, 1.407, 0.068)
C10: at (3.261, 1.651, -0.492)
C11: at (3.370, 2.484, -1.606)
C12: at (4.655, 2.737, -2.190)
N13: at (5.694, 2.941, -2.661)
C14: at (2.229, 3.068, -2.158)
C15: at (0.988, 2.814, -1.589)
H16: at (-0.386, -3.544, 2.271)
H17: at (-0.188, -1.848, 2.737)
H18: at (0.589, -2.454, 1.279)
H19: at (-1.116, -3.128, -1.230)
H20: at (-2.860, -2.867, -1.205)
H21: at (-2.158, -4.205, -0.302)
H22: at (-3.547, -3.160, 2.286)
H23: at (-4.239, -1.825, 1.369)
H24: at (-3.281, -1.498, 2.813)
H25: at (-2.344, 0.156, -0.393)
H26: at (-1.275, 1.989, -0.568)
H27: at (-0.595, 2.425, 1.007)
H28: at (1.921, 0.755, 0.924)
H29: at (4.148, 1.200, -0.074)
H30: at (2.319, 3.707, -3.023)
H31: at (0.103, 3.260, -2.023)

265.7 kJ/mol higher:
C1: at (-0.341, -2.545, 1.877)
Si2: at (-1.764, -2.096, 0.896)
C3: at (-2.013, -3.192, -0.651)
C4: at (-3.375, -2.096, 1.984)
C5: at (-1.636, -0.282, 0.254)
N6: at (-0.602, 0.354, 0.658)
C7: at (-0.396, 1.752, 0.129)
C8: at (0.871, 2.025, -0.494)
C9: at (1.944, 1.408, -0.004)
C10: at (3.269, 1.683, -0.445)
C11: at (3.354, 2.483, -1.579)
C12: at (4.694, 2.713, -2.216)
N13: at (5.689, 2.991, -2.699)
C14: at (2.317, 2.979, -2.252)
C15: at (0.973, 2.735, -1.607)
H16: at (-0.438, -3.607, 2.275)
H17: at (-0.138, -1.813, 2.770)
H18: at (0.596, -2.379, 1.308)
H19: at (-1.151, -3.111, -1.155)
H20: at (-2.882, -2.884, -1.246)
H21: at (-2.165, -4.241, -0.290)
H22: at (-3.566, -3.196, 2.305)
H23: at (-4.261, -1.861, 1.322)
H24: at (-3.321, -1.541, 2.781)
H25: at (-2.288, 0.132, -0.307)
H26: at (-1.293, 1.966, -0.622)
H27: at (-0.643, 2.356, 1.066)
H28: at (1.856, 0.748, 0.902)
H29: at (4.130, 1.157, -0.093)
H30: at (2.307, 3.727, -2.990)
H31: at (0.095, 3.258, -2.051)